**Bond strengths (computed, gas phase, 298.15 K, machine-learned potential, ±1.9 kJ/mol)**

C=CC=NC(=O)O:

bond: radicals formed, bond dissociation enthalpy (kJ/mol)
C-N: C=CC=[N] + O=[C]O, 344
C-O: C=CC=N[C]=O + [OH] (hydroxyl radical), 354
C-H: C=C[C]=NC(=O)O + [H] (hydrogen atom), 420
C-C: [CH]=C (vinyl radical) + [CH]=NC(=O)O, 449
O-H: C=CC=NC([O])=O + [H] (hydrogen atom), 454
C-H: [CH]=CC=NC(=O)O + [H] (hydrogen atom), 470
C-H: C=[C]C=NC(=O)O + [H] (hydrogen atom), 470

CCC(F)CC(C)(C)C:

C-C: CCC(F)C[C](C)C + [CH3] (methyl radical), 359
C-C: [CH2]C(F)CC + C[C](C)C (tert-butyl radical), 361
C-C: [CH2]C (ethyl radical) + CC(C)(C)C[CH]F, 376
C-C: CC[CH]F + [CH2]C(C)(C)C, 379
C-C: [CH3] (methyl radical) + [CH2]C(F)CC(C)(C)C, 381
C-H: CC[C](F)CC(C)(C)C + [H] (hydrogen atom), 408
C-H: CCC(F)[CH]C(C)(C)C + [H] (hydrogen atom), 415
C-H: C[CH]C(F)CC(C)(C)C + [H] (hydrogen atom), 418
C-H: [CH2]CC(F)CC(C)(C)C + [H] (hydrogen atom), 425
C-H: [CH2]C(C)(C)CC(F)CC + [H] (hydrogen atom), 426
C-F: CC[CH]CC(C)(C)C + [F] (fluorine atom), 477

COC(C)=NCSC:

C-S: [CH2]N=C(C)OC + C[S], 263
C-O: [CH3] (methyl radical) + CSCN=C(C)[O], 300
C-N: COC(C)=[N] + [CH2]SC, 306
C-S: COC(C)=NC[S] + [CH3] (methyl radical), 311
C-H: COC(C)=N[CH]SC + [H] (hydrogen atom), 351
C-H: [CH2]SCN=C(C)OC + [H] (hydrogen atom), 395
C-H: [CH2]C(=NCSC)OC + [H] (hydrogen atom), 402
C-C: CO[C]=NCSC + [CH3] (methyl radical), 402
C-O: C[O] (methoxy radical) + C[C]=NCSC, 407
C-H: [CH2]OC(C)=NCSC + [H] (hydrogen atom), 415